## Torsional energies (computed, isolated molecules, the rest relaxed at each angle, atoms numbered as in the SMILES, hydrogens last, from a machine-learned potential, ±0.1 kcal/mol)

### N[C@@H]1COC1=O

H7-N1-C2-C3 angle (degrees): energy (kcal/mol)
-150: 3.6
-120: 3.0
-90: 1.7
-60: 2.1
-30: 3.7
0: 3.5
30: 1.2
60: 0.0
90: 0.7
120: 1.2
150: 1.2
180: 2.2

### COCC1=CCCS1(=O)=O

O2-C3-C4-C5 angle (degrees): energy (kcal/mol)
-150: 3.4
-120: 2.2
-90: 2.5
-60: 2.4
-30: 0.9
0: 0.0
30: 0.9
60: 2.4
90: 2.5
120: 2.2
150: 3.4
180: 5.4